Acidities, calculated (gas phase, 298.15 K, from a machine-learned potential, ±0.02 eV):

CC(=NO)C(N)=O:

| ion formed | atom | deprotonation enthalpy (eV) |
| --- | --- | --- |
| CC(=N[O-])C(N)=O | O | 14.965 |
| CC(=NO)C([NH-])=O | N | 15.603 |

CC(=O)NC1CCCC1OC(C)=O:

| ion formed | atom | deprotonation enthalpy (eV) |
| --- | --- | --- |
| CC(=O)[N-]C1CCCC1OC(C)=O | N | 15.438 |
| [CH2-]C(=O)OC1CCCC1NC(C)=O | C | 15.494 |
| [CH2-]C(=O)NC1CCCC1OC(C)=O | C | 16.187 |